Conformers, computed (gas phase, atoms numbered as in the SMILES, hydrogens last, ±0.4 kJ/mol)

**N#C/C=C\C=C\N**

conformer: shape | relative energy (kJ/mol)
- 1: C3-C4-C5-C6 179°; C5-C6-N7-H12 16° | 0.00
- 2: C3-C4-C5-C6 -3°; C5-C6-N7-H12 -15° | 11.87

13
N#C/C=C\C=C\N conformer 1, 0.00 kJ/mol
N 0.0149 -2.9329 1.9684
C 0.1679 -2.5855 0.8722
C 0.3582 -2.1433 -0.4694
C 0.2396 -0.8413 -0.8088
C -0.0845 0.2273 0.0916
C -0.1618 1.5041 -0.3363
N -0.5334 2.5792 0.4289
H 0.6050 -2.8946 -1.2028
H 0.4041 -0.5803 -1.8477
H -0.2728 -0.0124 1.1317
H 0.0294 1.7366 -1.3766
H -0.5295 2.4563 1.4261
H -0.2373 3.4869 0.1227

13
N#C/C=C\C=C\N conformer 2, 11.87 kJ/mol
N 2.4543 -1.2402 -1.0268
C 1.9618 -1.0917 0.0137
C 1.3421 -0.9043 1.2789
C 0.1583 -0.2739 1.4572
C -0.7374 0.3428 0.5104
C -0.5410 0.4690 -0.8224
N -1.3942 1.1215 -1.6664
H 1.8706 -1.3037 2.1303
H -0.1770 -0.2262 2.4858
H -1.6500 0.7522 0.9270
H 0.3503 0.0897 -1.3007
H -2.3197 1.3337 -1.3400
H -1.3183 0.9313 -2.6472

**N#C/C=C\C=C/c1ccc([N+](=O)[O-])cc1**

- 1: C3-C4-C5-C6 -175°; C5-C6-C7-C8 -140°; C9-C10-N11-O12 1° | 0.00
- 2: C3-C4-C5-C6 50°; C5-C6-C7-C8 -140°; C9-C10-N11-O12 -1° | 16.02

**N#CC/C=C/C=C\C(N)=O**

- 1: C2-C3-C4-C5 -125°; C4-C5-C6-C7 -180°; C6-C7-C8-N9 175°; C7-C8-N9-H17 -9° | 0.00
- 2: C2-C3-C4-C5 -1°; C4-C5-C6-C7 -180°; C6-C7-C8-N9 178°; C7-C8-N9-H17 -174° | 3.07
- 3: C2-C3-C4-C5 -7°; C4-C5-C6-C7 -179°; C6-C7-C8-N9 42°; C7-C8-N9-H17 18° | 7.68
- 4: C2-C3-C4-C5 -120°; C4-C5-C6-C7 -176°; C6-C7-C8-N9 43°; C7-C8-N9-H17 21° | 10.84
- 5: C2-C3-C4-C5 -126°; C4-C5-C6-C7 177°; C6-C7-C8-N9 -43°; C7-C8-N9-H17 -169° | 12.42

18
N#CC/C=C/C=C\C(N)=O conformer 1, 0.00 kJ/mol
N 4.8801 -0.7652 0.1634
C 3.8087 -1.1321 0.3949
C 2.4441 -1.5971 0.6598
C 1.4740 -1.0846 -0.3657
C 0.3681 -0.4031 -0.0414
C -0.5497 0.0690 -1.0617
C -1.6839 0.7650 -0.8704
C -2.2231 1.1808 0.4493
N -3.3311 1.9693 0.3646
O -1.7552 0.8514 1.5261
H 2.4634 -2.6887 0.6586
H 2.1486 -1.2729 1.6564
H 1.7052 -1.2952 -1.4040
H 0.1288 -0.1832 0.9891
H -0.2752 -0.1600 -2.0859
H -2.2557 1.0586 -1.7416
H -3.6482 2.3403 -0.5094
H -3.6989 2.3480 1.2179

18
N#CC/C=C/C=C\C(N)=O conformer 2, 3.07 kJ/mol
N 3.7371 0.4004 0.6519
C 3.2649 -0.2378 -0.1876
C 2.6783 -1.0477 -1.2538
C 1.1772 -1.0315 -1.2775
C 0.3902 -0.3678 -0.4211
C -1.0542 -0.4313 -0.5598
C -1.9775 0.1781 0.2041
C -1.6861 1.0515 1.3689
N -2.8001 1.5910 1.9434
O -0.5716 1.2689 1.8086
H 3.0698 -0.6884 -2.2075
H 3.0393 -2.0717 -1.1407
H 0.7311 -1.6198 -2.0721
H 0.8018 0.2257 0.3835
H -1.4196 -1.0405 -1.3801
H -3.0212 0.0273 -0.0417
H -2.6615 2.2618 2.6768
H -3.6980 1.5319 1.5048

18
N#CC/C=C/C=C\C(N)=O conformer 3, 7.68 kJ/mol
N -2.9793 0.1716 1.6392
C -2.7510 -0.5568 0.7715
C -2.4211 -1.4741 -0.3178
C -1.0074 -1.3223 -0.8062
C -0.1608 -0.3605 -0.4197
C 1.1926 -0.2744 -0.9436
C 2.1319 0.6296 -0.6177
C 2.0032 1.7714 0.3313
N 1.3433 1.5366 1.5008
O 2.4648 2.8613 0.0497
H -2.5896 -2.4933 0.0335
H -3.1253 -1.3084 -1.1355
H -0.6889 -2.0636 -1.5299
H -0.4893 0.3876 0.2906
H 1.4488 -1.0044 -1.7037
H 3.0747 0.6243 -1.1464
H 1.2011 0.5985 1.8242
H 1.3524 2.2771 2.1796

18
N#CC/C=C/C=C\C(N)=O conformer 4, 10.84 kJ/mol
N 3.4536 -2.3048 -1.8661
C 2.8370 -1.3275 -1.8426
C 2.0540 -0.0892 -1.7861
C 1.6214 0.2284 -0.3834
C 0.3374 0.3280 -0.0190
C -0.0558 0.6683 1.3390
C -1.3055 0.7264 1.8282
C -2.5722 0.4465 1.0962
N -2.5747 -0.6434 0.2685
O -3.5441 1.1639 1.2304
H 2.6743 0.7135 -2.1881
H 1.1881 -0.1946 -2.4381
H 2.4076 0.3770 0.3477
H -0.4416 0.1697 -0.7543
H 0.7545 0.9397 2.0061
H -1.4643 1.0832 2.8361
H -1.8960 -1.3682 0.4147
H -3.4737 -0.9168 -0.0893

**N#CC/C=C/C=C\[C@H]1CO1**

- 1: C2-C3-C4-C5 -124°; C4-C5-C6-C7 180°; C6-C7-C8-C9 150° | 0.00
- 2: C2-C3-C4-C5 125°; C4-C5-C6-C7 -178°; C6-C7-C8-C9 149° | 0.54
- 3: C2-C3-C4-C5 124°; C4-C5-C6-C7 -179°; C6-C7-C8-C9 -74° | 2.11
- 4: C2-C3-C4-C5 -125°; C4-C5-C6-C7 -179°; C6-C7-C8-C9 -85° | 2.48
- 5: C2-C3-C4-C5 6°; C4-C5-C6-C7 180°; C6-C7-C8-C9 -55° | 2.56

19
N#CC/C=C/C=C\[C@H]1CO1 conformer 1, 0.00 kJ/mol
N -4.4966 -0.3353 2.3064
C -3.9062 -0.2600 1.3156
C -3.1466 -0.1809 0.0642
C -1.8389 -0.9124 0.1585
C -0.6544 -0.3374 -0.0802
C 0.5976 -1.0697 -0.0017
C 1.8233 -0.5716 -0.2283
C 2.1399 0.8147 -0.6028
C 3.4182 1.4143 -0.2063
O 3.2190 0.9607 -1.5414
H -2.9817 0.8688 -0.1756
H -3.7695 -0.6043 -0.7257
H -1.8852 -1.9597 0.4335
H -0.6276 0.7136 -0.3422
H 0.5157 -2.1153 0.2704
H 2.6812 -1.2272 -0.1432
H 1.3146 1.4890 -0.7906
H 3.4842 2.4884 -0.0889
H 4.1130 0.8243 0.3784

19
N#CC/C=C/C=C\[C@H]1CO1 conformer 2, 0.54 kJ/mol
N 4.8439 1.3427 1.2051
C 4.0715 0.8944 0.4714
C 3.0878 0.3060 -0.4423
C 1.9817 -0.3885 0.2988
C 0.6862 -0.1083 0.1135
C -0.3745 -0.7991 0.8258
C -1.6928 -0.6073 0.6613
C -2.3214 0.3327 -0.2789
C -3.6319 0.0256 -0.8622
O -3.5190 0.9663 0.2007
H 3.6190 -0.3961 -1.0876
H 2.6860 1.0949 -1.0768
H 2.2748 -1.1550 1.0065
H 0.4170 0.6670 -0.5940
H -0.0538 -1.5355 1.5531
H -2.3881 -1.1794 1.2634
H -1.6764 1.0004 -0.8352
H -3.8946 0.4459 -1.8244
H -4.1154 -0.9068 -0.5984

19
N#CC/C=C/C=C\[C@H]1CO1 conformer 3, 2.11 kJ/mol
N -1.7870 -1.7648 -4.1366
C -1.7394 -0.8900 -3.3824
C -1.6929 0.2024 -2.4056
C -1.5917 -0.3132 -0.9983
C -0.6134 0.0484 -0.1594
C -0.5499 -0.4554 1.2033
C 0.3624 -0.1631 2.1438
C 1.5507 0.7110 2.0477
C 2.7572 0.3049 1.3134
O 1.8878 1.3151 0.8005
H -2.5992 0.7969 -2.5361
H -0.8428 0.8424 -2.6375
H -2.3625 -1.0043 -0.6765
H 0.1578 0.7322 -0.4853
H -1.3409 -1.1419 1.4841
H 0.2408 -0.6172 3.1206
H 1.7006 1.3680 2.8986
H 3.7268 0.6586 1.6376
H 2.7356 -0.6301 0.7682

19
N#CC/C=C/C=C\[C@H]1CO1 conformer 4, 2.48 kJ/mol
N 0.5678 4.5801 -2.0054
C 0.8035 3.4500 -1.9468
C 1.0792 2.0117 -1.8798
C -0.1274 1.2297 -1.4456
C -0.1171 0.4013 -0.3946
C -1.2961 -0.3541 -0.0024
C -1.4130 -1.1934 1.0380
C -0.3805 -1.5879 2.0204
C 0.5588 -2.6846 1.7551
O 0.9929 -1.3239 1.7406
H 1.9063 1.8462 -1.1909
H 1.4082 1.6957 -2.8716
H -1.0294 1.3587 -2.0330
H 0.7829 0.2783 0.1911
H -2.1775 -0.2009 -0.6152
H -2.3810 -1.6472 1.2177
H -0.6497 -1.4230 3.0592
H 0.9366 -3.2750 2.5794
H 0.5357 -3.1616 0.7838

**N#CC/C=C\C=C\[C@H]1CO1**

- 1: C2-C3-C4-C5 -116°; C4-C5-C6-C7 180°; C6-C7-C8-C9 151° | 0.00
- 2: C2-C3-C4-C5 127°; C4-C5-C6-C7 179°; C6-C7-C8-C9 -69° | 0.40
- 3: C2-C3-C4-C5 -121°; C4-C5-C6-C7 178°; C6-C7-C8-C9 -71° | 1.09
- 4: C2-C3-C4-C5 124°; C4-C5-C6-C7 -180°; C6-C7-C8-C9 38° | 9.99
- 5: C2-C3-C4-C5 -140°; C4-C5-C6-C7 -43°; C6-C7-C8-C9 -71° | 12.25

19
N#CC/C=C\C=C\[C@H]1CO1 conformer 1, 0.00 kJ/mol
N -0.6173 4.7046 0.6151
C -1.1264 3.6716 0.5169
C -1.7632 2.3554 0.4076
C -1.3027 1.4263 1.4972
C -0.6033 0.2976 1.3157
C -0.1313 -0.2386 0.0521
C 0.5652 -1.3808 -0.0338
C 1.0734 -1.9180 -1.3026
C 2.2847 -2.7426 -1.3427
O 0.9980 -3.3442 -1.4535
H -1.5545 1.9568 -0.5821
H -2.8421 2.5037 0.4742
H -1.5716 1.7177 2.5038
H -0.3516 -0.2827 2.1957
H -0.3355 0.3096 -0.8602
H 0.7811 -1.9615 0.8566
H 0.8070 -1.3658 -2.1970
H 2.8813 -2.7595 -2.2455
H 2.8088 -2.9494 -0.4178

19
N#CC/C=C\C=C\[C@H]1CO1 conformer 2, 0.40 kJ/mol
N -4.2733 -2.0218 0.3946
C -3.3968 -1.3977 0.8167
C -2.2753 -0.6263 1.3602
C -1.0388 -1.4732 1.4880
C 0.1680 -1.1694 0.9900
C 0.5150 0.0139 0.2243
C 1.7586 0.2495 -0.2152
C 2.1225 1.4412 -1.0087
C 1.6388 1.6202 -2.3845
O 1.0716 2.3576 -1.3009
H -2.5784 -0.2508 2.3394
H -2.1125 0.2373 0.7202
H -1.1593 -2.3961 2.0396
H 0.9743 -1.8703 1.1732
H -0.2455 0.7485 -0.0070
H 2.5595 -0.4472 0.0067
H 3.0622 1.9168 -0.7494
H 2.2169 2.2086 -3.0848
H 0.9926 0.8590 -2.8023

19
N#CC/C=C\C=C\[C@H]1CO1 conformer 3, 1.09 kJ/mol
N -4.5304 -0.1740 -1.5996
C -3.4124 0.1062 -1.6871
C -1.9898 0.4388 -1.8090
C -1.1422 -0.8022 -1.8707
C -0.1611 -1.1207 -1.0146
C 0.2654 -0.3490 0.1386
C 1.2393 -0.7606 0.9612
C 1.6844 0.0142 2.1376
C 2.4387 1.2664 1.9913
O 1.0553 1.2751 2.3454
H -1.7149 1.0775 -0.9734
H -1.8668 1.0251 -2.7211
H -1.3676 -1.4812 -2.6824
H 0.3700 -2.0497 -1.1870
H -0.2184 0.5920 0.3666
H 1.7400 -1.7070 0.7885
H 1.8435 -0.5539 3.0480
H 3.1137 1.5815 2.7762
H 2.6533 1.6215 0.9916

19
N#CC/C=C\C=C\[C@H]1CO1 conformer 4, 9.99 kJ/mol
N 0.7588 -3.4078 -3.2709
C 0.2471 -2.4566 -2.8590
C -0.4172 -1.2633 -2.3263
C -1.2532 -1.5941 -1.1207
C -1.1381 -1.0322 0.0902
C -0.1810 -0.0151 0.4911
C -0.1408 0.4856 1.7330
C 0.8288 1.5082 2.1824
C 1.2545 2.6090 1.3213
O 0.3081 2.8333 2.3685
H -1.0464 -0.8549 -3.1192
H 0.3442 -0.5200 -2.1039
H -2.0072 -2.3550 -1.2724
H -1.8219 -1.3642 0.8627
H 0.5362 0.3462 -0.2357
H -0.8425 0.1270 2.4788
H 1.4986 1.2055 2.9807
H 2.2243 3.0628 1.4782
H 0.8478 2.6856 0.3212

**N#CC/C=C/C=C\CO**

- 1: C2-C3-C4-C5 -1°; C4-C5-C6-C7 -178°; C6-C7-C8-O9 -137°; C7-C8-O9-H18 -175° | 0.00
- 2: C2-C3-C4-C5 121°; C4-C5-C6-C7 179°; C6-C7-C8-O9 -120°; C7-C8-O9-H18 56° | 0.78
- 3: C2-C3-C4-C5 -122°; C4-C5-C6-C7 -179°; C6-C7-C8-O9 -121°; C7-C8-O9-H18 55° | 0.98
- 4: C2-C3-C4-C5 -124°; C4-C5-C6-C7 -179°; C6-C7-C8-O9 -56°; C7-C8-O9-H18 -51° | 3.27
- 5: C2-C3-C4-C5 -123°; C4-C5-C6-C7 -179°; C6-C7-C8-O9 -131°; C7-C8-O9-H18 -172° | 4.54

18
N#CC/C=C/C=C\CO conformer 1, 0.00 kJ/mol
N 0.5512 2.8246 2.1097
C 0.1986 1.7941 2.4958
C -0.2447 0.4791 2.9556
C -0.3709 -0.5245 1.8431
C -0.1262 -0.2774 0.5513
C -0.2756 -1.2896 -0.4810
C -0.0181 -1.1253 -1.7863
C 0.4929 0.1135 -2.4424
O -0.2425 0.2841 -3.6488
H 0.4634 0.1260 3.7074
H -1.2018 0.6016 3.4661
H -0.6880 -1.5137 2.1523
H 0.1955 0.7155 0.2617
H -0.6245 -2.2603 -0.1477
H -0.1732 -1.9587 -2.4601
H 1.5587 -0.0086 -2.6636
H 0.3821 0.9843 -1.7946
H 0.1230 1.0354 -4.1184

18
N#CC/C=C/C=C\CO conformer 2, 0.78 kJ/mol
N 2.6736 -0.8892 3.7372
C 2.1701 -1.2944 2.7788
C 1.5082 -1.7968 1.5709
C 0.2083 -1.0895 1.3149
C -0.0442 -0.4045 0.1934
C -1.3069 0.2765 -0.0408
C -1.6369 0.9923 -1.1278
C -0.7712 1.2614 -2.3160
O -0.5720 2.6577 -2.5035
H 2.1841 -1.6705 0.7262
H 1.3455 -2.8674 1.7053
H -0.5422 -1.1506 2.0944
H 0.7253 -0.3492 -0.5670
H -2.0394 0.1894 0.7537
H -2.6125 1.4623 -1.1586
H 0.1848 0.7403 -2.2475
H -1.2670 0.9197 -3.2234
H -0.2075 3.0126 -1.6901

18
N#CC/C=C/C=C\CO conformer 3, 0.98 kJ/mol
N -1.5063 -2.8705 3.5524
C -0.6577 -2.4066 2.9196
C 0.4105 -1.7975 2.1212
C 0.0370 -0.4230 1.6452
C 0.0103 -0.0770 0.3527
C -0.3351 1.2630 -0.0926
C -0.3991 1.6884 -1.3645
C -0.1044 0.8856 -2.5900
O 0.9455 1.4720 -3.3514
H 1.3056 -1.7600 2.7445
H 0.6260 -2.4490 1.2753
H -0.2201 0.3030 2.4076
H 0.2563 -0.8245 -0.3918
H -0.5656 1.9720 0.6945
H -0.6638 2.7225 -1.5492
H -0.9697 0.8847 -3.2512
H 0.1260 -0.1533 -2.3492
H 1.7046 1.5702 -2.7732

18
N#CC/C=C/C=C\CO conformer 4, 3.27 kJ/mol
N -1.8026 -3.3919 2.7815
C -1.6516 -2.2831 2.4920
C -1.4716 -0.8819 2.1007
C -1.3251 -0.7314 0.6137
C -0.2754 -0.1301 0.0414
C -0.1485 0.0203 -1.3982
C 0.8959 0.5928 -2.0175
C 2.0840 1.1863 -1.3081
O 1.7374 2.1931 -0.3616
H -0.5946 -0.4863 2.6110
H -2.3399 -0.3270 2.4607
H -2.1254 -1.1307 0.0014
H 0.5147 0.2755 0.6614
H -0.9601 -0.3732 -1.9993
H 0.8947 0.6352 -3.0992
H 2.6072 0.4232 -0.7326
H 2.7891 1.5810 -2.0420
H 1.1716 2.8281 -0.8053